**Calculated geometry (isolated molecules, Å, at the energy minimum)**

12
C5H4N2O
C -1.47 0.43 -0.32
N 0.24 -0.52 0.78
N -2.74 -1.18 2.59
C -1.14 -0.30 0.77
H 2.11 -0.27 -1.79
C 2.04 0.18 -0.81
H 2.70 -0.34 -0.12
C -2.01 -0.79 1.78
C 0.66 0.08 -0.29
O -0.33 0.68 -1.01
H 2.34 1.22 -0.88
H -2.39 0.82 -0.71

Structure: Cc1nc(C#N)co1

20
C7H11NO
C 0.88 0.75 2.08
H 0.39 -1.34 1.97
C -1.48 -1.06 0.05
H -2.55 1.65 -2.60
H -0.07 1.03 2.55
H -1.74 0.44 -3.58
N -0.17 0.53 -0.80
H -1.99 -1.84 0.58
C -0.31 -0.40 0.23
H -0.83 1.84 -2.98
H 2.82 -1.09 1.46
C -1.61 1.12 -2.75
H 1.63 0.63 2.87
H 1.19 1.55 1.42
C 0.73 -0.55 1.29
C -1.23 0.39 -1.52
H 1.97 -1.91 0.14
H 2.40 -0.21 -0.02
O -2.09 -0.56 -1.07
C 2.06 -0.97 0.68

Structure: Cc1nc(C(C)C)co1

13
C5H5NO2
N -0.80 0.14 -0.30
C 0.00 0.80 0.46
O -0.06 -3.06 -1.79
C -0.09 -1.01 -0.63
O 1.20 0.19 0.67
C -0.21 2.11 1.12
C -0.66 -2.05 -1.49
H -1.67 -1.84 -1.86
H -0.14 2.01 2.20
H -1.19 2.49 0.85
C 1.12 -0.97 -0.03
H 0.55 2.83 0.80
H 1.97 -1.63 -0.01

Structure: Cc1nc(C=O)co1